Computed tautomeric equilibria (gas phase, 298.15 K, ±0.4 to 0.9 kcal/mol)

tautomer A                                 tautomer B                                 ΔH (A to B) (kcal/mol)  ΔG (A to B) (kcal/mol)
CC(O)=NCC=CC(=O)CS(C)(=O)=O                CC(=O)NCC=CC(=O)CS(C)(=O)=O                -13.5                   -13.6
CC(=O)NCC=CC(O)=CS(C)(=O)=O                CC(=O)NCC=CC(=O)CS(C)(=O)=O                -4.5                    -4.0
C=C(O)NCC=CC(=O)CS(C)(=O)=O                CC(=O)NCC=CC(=O)CS(C)(=O)=O                -26.2                   -26.0
C=C(O)NCC=CC(O)=CS(C)(=O)=O                CC(=O)NCC=CC(=O)CS(C)(=O)=O                -28.5                   -29.0
CCC1CCC(=C(O)N2CCCC2)C(S(=O)(=O)NC2CC2)C1  CCC1CCC(C(=O)N2CCCC2)C(S(=O)(=O)NC2CC2)C1  -28.3                   -28.1
CC(C)(C(=N)O)c1ccccc1                      CC(C)(C(N)=O)c1ccccc1                      -12.4                   -12.9
CC#CC1CN=C1O                               CC#CC1CNC1=O                               -15.7                   -16.2
CC#CC1=C(O)NC1                             CC#CC1CNC1=O                               -24.6                   -24.9